Bonds broken and formed, computed (isolated molecules, 298.15 K, bond dissociation enthalpies in kJ/mol, ±2 kJ/mol):

CCOCC(C)C + ammonia, N -> CCOCC(C)N + methane, C: ΔH 17.1 kJ/mol
  broken: C-C in CCOCC(C)C 375.2, N-H in ammonia, N 448.6
  formed: C-N in CCOCC(C)N 368.7, C-H in methane, C 438.0

COCOC(=O)c1cccc(NC(C)=O)c1 + hydrogen chloride, Cl -> CC(=O)Nc1cccc(C(=O)OCCl)c1 + methanol, CO: ΔH 21.7 kJ/mol
  broken: C-O in COCOC(=O)c1cccc(NC(C)=O)c1 370.8, Cl-H in hydrogen chloride, Cl 431.1
  formed: C-Cl in CC(=O)Nc1cccc(C(=O)OCCl)c1 342.1, O-H in methanol, CO 438.1

C=CCC(=O)C(O)C(=O)O + hydrogen chloride, Cl -> C=CCC(=O)Cl + O=C(O)CO: ΔH 16.1 kJ/mol
  broken: C-C in C=CCC(=O)C(O)C(=O)O 290.3, Cl-H in hydrogen chloride, Cl 431.1
  formed: C-Cl in C=CCC(=O)Cl 352.3, C-H in O=C(O)CO 353.0

Nc1ccc(Cc2ccccc2)[nH]1 + chloromethane, CCl -> Cc1ccc(N)[nH]1 + chloromethylbenzene, ClCc1ccccc1: ΔH 0.1 kJ/mol
  broken: C-C in Nc1ccc(Cc2ccccc2)[nH]1 412.6, C-Cl in chloromethane, CCl 349.7
  formed: C-C in Cc1ccc(N)[nH]1 462.6, C-Cl in chloromethylbenzene, ClCc1ccccc1 299.6

CC(C)C1CCC(=O)C(Br)C1 + water, O -> O=C1CCC(O)CC1Br + propane, CCC: ΔH 46.3 kJ/mol
  broken: C-C in CC(C)C1CCC(=O)C(Br)C1 361.2, O-H in water, O 496.4
  formed: C-O in O=C1CCC(O)CC1Br 399.5, C-H in propane, CCC 411.8